# Enthalpies of homolysis (computed, isolated molecules, 298.15 K, ±2 kJ/mol)

## NC(=O)c1cccc(C(=O)CCO)c1

bond,radicals formed,enthalpy of homolysis (kJ/mol)
C-N,[NH2] + O=[C]c1cccc(C(=O)CCO)c1,413.4
C-C,N[C]=O + O=C(CCO)c1c[c]ccc1,421.5
C-C,NC(=O)c1c[c]ccc1 + O=[C]CCO,416.5
C-C,NC(=O)c1cccc([C]=O)c1 + [CH2]CO,365.1
C-C,[CH2]C(=O)c1cccc(C(N)=O)c1 + [CH2]O,349.1
C-O,[CH2]CC(=O)c1cccc(C(N)=O)c1 + [OH],402.8
N-H,[NH]C(=O)c1cccc(C(=O)CCO)c1 + [H],463.8
C-H,NC(=O)c1[c]ccc(C(=O)CCO)c1 + [H],465.1
C-H,NC(=O)c1c[c]cc(C(=O)CCO)c1 + [H],473.5
C-H,NC(=O)c1cc[c]c(C(=O)CCO)c1 + [H],469.4
C-H,NC(=O)c1cccc(C(=O)[CH]CO)c1 + [H],393.1
C-H,NC(=O)c1cccc(C(=O)C[CH]O)c1 + [H],398.4
O-H,NC(=O)c1cccc(C(=O)CC[O])c1 + [H],449.8
C-H,NC(=O)c1[c]c(C(=O)CCO)ccc1 + [H],471.4

## NC(=O)c1cccc(C(=O)CCl)c1

bond,radicals formed,enthalpy of homolysis (kJ/mol)
C-N,[NH2] + O=[C]c1cccc(C(=O)CCl)c1,413.9
C-C,N[C]=O + O=C(CCl)c1c[c]ccc1,421.8
C-C,NC(=O)c1c[c]ccc1 + O=[C]CCl,408.8
C-C,NC(=O)c1cccc([C]=O)c1 + [CH2]Cl,333.9
C-Cl,[CH2]C(=O)c1cccc(C(N)=O)c1 + [Cl],315.2
N-H,[NH]C(=O)c1cccc(C(=O)CCl)c1 + [H],464.0
C-H,NC(=O)c1[c]ccc(C(=O)CCl)c1 + [H],466.1
C-H,NC(=O)c1c[c]cc(C(=O)CCl)c1 + [H],473.5
C-H,NC(=O)c1cc[c]c(C(=O)CCl)c1 + [H],470.3
C-H,NC(=O)c1cccc(C(=O)[CH]Cl)c1 + [H],376.7
C-H,NC(=O)c1[c]c(C(=O)CCl)ccc1 + [H],460.8